**Bond lengths and angles, computed (isolated molecules, atoms numbered as in the SMILES, hydrogens last)**

**CN(C)[C@@H]1[C@H](NC(=O)[C@@H]2CCNC2)[C@@H]1OCc1c(F)nnn1C**

bond: length (Å)
C1-N2: 1.455
N2-C3: 1.452
N2-C4: 1.427
C4-C5: 1.512
C5-N6: 1.423
N6-C7: 1.360
C7=O8: 1.223
C7-C9: 1.516
C9-C10: 1.553
C10-C11: 1.535
C11-N12: 1.463
N12-C13: 1.462
C5-C14: 1.500
C14-O15: 1.395
O15-C16: 1.418
C16-C17: 1.488
C17:C18: 1.373
C18-F19: 1.323
C18:N20: 1.334
N20:N21: 1.316
N21:N22: 1.334
N22-C23: 1.451
C14-C4: 1.514
N22:C17: 1.356
C13-C9: 1.537

angle: value (degrees)
C1-N2-C3: 110.9
C1-N2-C4: 110.2
C3-N2-C4: 111.6
N2-C4-C5: 116.8
N2-C4-C14: 119.9
C5-C4-C14: 59.5
C4-C5-N6: 116.3
C4-C5-C14: 60.3
N6-C5-C14: 116.9
C5-N6-C7: 119.1
N6-C7-O8: 122.9
N6-C7-C9: 114.8
O8-C7-C9: 122.4
C7-C9-C10: 112.9

**C=CCBr**

bond: length (Å)
C1=C2: 1.332
C2-C3: 1.483
C3-Br4: 1.958

angle: value (degrees)
C1-C2-C3: 122.8
C2-C3-Br4: 110.4

**C[C@@]12CCCC[C@H]1[C@@H](OCc1ccccc1C(F)F)CC2**

bond: length (Å)
C1-C2: 1.532
C2-C3: 1.526
C3-C4: 1.533
C4-C5: 1.531
C5-C6: 1.532
C6-C7: 1.515
C7-C8: 1.523
C8-O9: 1.422
O9-C10: 1.408
C10-C11: 1.506
C11:C12: 1.391
C12:C13: 1.392
C13:C14: 1.387
C14:C15: 1.390
C15:C16: 1.390
C16-C17: 1.495
C17-F18: 1.365
C17-F19: 1.363
C8-C20: 1.551
C20-C21: 1.545
C7-C2: 1.537
C16:C11: 1.403
C21-C2: 1.531

angle: value (degrees)
C1-C2-C3: 110.3
C1-C2-C7: 113.6
C1-C2-C21: 109.1
C3-C2-C7: 108.0
C3-C2-C21: 115.7
C7-C2-C21: 100.0
C2-C3-C4: 111.0
C3-C4-C5: 112.5
C4-C5-C6: 112.7
C5-C6-C7: 108.1
C6-C7-C8: 120.1
C6-C7-C2: 113.6
C8-C7-C2: 105.5
C7-C8-O9: 109.7

**CSc1cccc(OCN)c1**

bond: length (Å)
C1-S2: 1.795
S2-C3: 1.758
C3:C4: 1.403
C4:C5: 1.381
C5:C6: 1.397
C6:C7: 1.390
C7-O8: 1.360
O8-C9: 1.435
C9-N10: 1.419
C7:C11: 1.399
C11:C3: 1.386

angle: value (degrees)
C1-S2-C3: 102.6
S2-C3-C4: 116.4
S2-C3-C11: 123.9
C4-C3-C11: 119.7
C3-C4-C5: 119.5
C4-C5-C6: 121.5
C5-C6-C7: 118.6
C6-C7-O8: 124.5
C6-C7-C11: 120.5
O8-C7-C11: 115.0
C7-O8-C9: 117.3
O8-C9-N10: 110.6
C7-C11-C3: 120.2

**CC(=O)N[C@@H]1CCC[C@@H](C2CC2)N1**

bond: length (Å)
C1-C2: 1.509
C2=O3: 1.223
C2-N4: 1.355
N4-C5: 1.468
C5-C6: 1.520
C6-C7: 1.526
C7-C8: 1.524
C8-C9: 1.525
C9-C10: 1.511
C10-C11: 1.500
C11-C12: 1.506
C9-N13: 1.459
N13-C5: 1.448
C12-C10: 1.502

angle: value (degrees)
C1-C2-O3: 121.9
C1-C2-N4: 116.3
O3-C2-N4: 121.8
C2-N4-C5: 120.9
N4-C5-C6: 109.0
N4-C5-N13: 113.7
C6-C5-N13: 110.2
C5-C6-C7: 111.2
C6-C7-C8: 110.0
C7-C8-C9: 111.5
C8-C9-C10: 110.2
C8-C9-N13: 108.7
C10-C9-N13: 111.2
C9-C10-C11: 121.0

**CC(=O)N[C@@H]1CCC[C@H](C2CC2)N1**

bond: length (Å)
C1-C2: 1.510
C2=O3: 1.219
C2-N4: 1.360
N4-C5: 1.446
C5-C6: 1.522
C6-C7: 1.523
C7-C8: 1.524
C8-C9: 1.521
C9-C10: 1.501
C10-C11: 1.499
C11-C12: 1.506
C9-N13: 1.464
N13-C5: 1.456
C12-C10: 1.503

angle: value (degrees)
C1-C2-O3: 122.1
C1-C2-N4: 115.3
O3-C2-N4: 122.6
C2-N4-C5: 122.4
N4-C5-C6: 112.2
N4-C5-N13: 106.9
C6-C5-N13: 109.6
C5-C6-C7: 110.6
C6-C7-C8: 110.1
C7-C8-C9: 110.6
C8-C9-C10: 112.4
C8-C9-N13: 109.2
C10-C9-N13: 109.0
C9-C10-C11: 119.1